Electron affinities of radicals (computed, isolated molecules, 298.15 K, ±2 kJ/mol)

radical: anion; electron affinity (kJ/mol)
O=C[C](O)C(=O)OCS: O=C[C-](O)C(=O)OCS; 246.4
[O]C(C=O)C(=O)OCS: O=CC([O-])C(=O)OCS; 290.6
O=CC(O)C(=O)OC[S]: O=CC(O)C(=O)OC[S-]; 272.5
[CH2]C(=O)C1CCCC(c2ccccc2)N1: [CH2-]C(=O)C1CCCC(c2ccccc2)N1; 203.5
CC(=O)C1CCCC(c2ccccc2)[N]1: CC(=O)C1CCCC(c2ccccc2)[N-]1; 153.0
[CH2]C(=O)NC1CCCC(N)O1: [CH2-]C(=O)NC1CCCC(N)O1; 160.9
CC(=O)[N]C1CCCC(N)O1: CC(=O)[N-]C1CCCC(N)O1; 288.9
[CH2]C(=O)C(N)(O)Cc1ccc(F)cc1: [CH2-]C(=O)C(N)(O)Cc1ccc(F)cc1; 243.5
CC(=O)C([NH])(O)Cc1ccc(F)cc1: CC(=O)C([NH-])(O)Cc1ccc(F)cc1; 182.1
Cc1ccc2c(c1)[N]C(Cl)=N2: Cc1ccc2nc(Cl)[n-]c2c1; 321.1